# Bonds broken and formed, computed (gas phase, 298.15 K, bond dissociation enthalpies in kcal/mol, from a machine-learned potential, ±0.6 kcal/mol)

O=[N+]([O-])c1ccc2c(CO)c[nH]c2c1 + Br (hydrogen bromide) → O=[N+]([O-])c1ccc2c(Br)c[nH]c2c1 + CO (methanol); broken C-C in O=[N+]([O-])c1ccc2c(CO)c[nH]c2c1 107.3, Br-H in Br (hydrogen bromide) 87.2; formed C-Br in O=[N+]([O-])c1ccc2c(Br)c[nH]c2c1 87.5, C-H in CO (methanol) 96.0; ΔH 194.5 - 183.5 = 11.0 kcal/mol